**Computed conformers (isolated molecules, atoms numbered as in the SMILES, hydrogens last, ±0.1 kcal/mol)**

**N#CCC(=O)CC(=O)CCO**

conformer: shape | relative energy (kcal/mol)
- 1: C2-C3-C4-O5 -159°; C3-C4-C6-C7 56°; C4-C6-C7-O8 7°; C6-C7-C9-C10 92°; C7-C9-C10-O11 -68°; hydrogen bond O11-H···N1 2.07 Å | 0.00
- 2: C2-C3-C4-O5 161°; C3-C4-C6-C7 -54°; C4-C6-C7-O8 -22°; C6-C7-C9-C10 178°; C7-C9-C10-O11 -64°; hydrogen bond O11-H···O8 2.25 Å | 1.14
- 3: C2-C3-C4-O5 -157°; C3-C4-C6-C7 56°; C4-C6-C7-O8 15°; C6-C7-C9-C10 -168°; C7-C9-C10-O11 -66°; hydrogen bond O11-H···O8 2.19 Å | 1.66

**C=CCN[C@@H](S)C(=O)O**

- 1: C1-C2-C3-N4 -7°; C2-C3-N4-C5 177°; C3-N4-C5-S6 57°; N4-C5-S6-H17 66°; N4-C5-C7-O8 -41° | 0.00
- 2: C1-C2-C3-N4 125°; C2-C3-N4-C5 -72°; C3-N4-C5-S6 165°; N4-C5-S6-H17 169°; N4-C5-C7-O8 -14° | 1.61
- 3: C1-C2-C3-N4 5°; C2-C3-N4-C5 -172°; C3-N4-C5-S6 -51°; N4-C5-S6-H17 138°; N4-C5-C7-O8 -153°; hydrogen bond O9-H···N4 1.96 Å | 1.90
- 4: C1-C2-C3-N4 122°; C2-C3-N4-C5 177°; C3-N4-C5-S6 66°; N4-C5-S6-H17 -94°; N4-C5-C7-O8 124° | 2.07
- 5: C1-C2-C3-N4 -7°; C2-C3-N4-C5 175°; C3-N4-C5-S6 63°; N4-C5-S6-H17 -175°; N4-C5-C7-O8 149° | 2.19

18
C=CCN[C@@H](S)C(=O)O conformer 1, 0.00 kcal/mol
C 1.742 -0.326 -2.335
C 0.709 0.515 -2.347
C -0.156 0.844 -1.170
N 0.147 0.017 -0.019
C -0.585 0.328 1.162
S -2.440 0.278 1.068
C -0.197 -0.650 2.244
O -0.033 -1.826 2.051
O -0.075 -0.067 3.443
H 2.050 -0.830 -1.431
H 2.308 -0.516 -3.235
H 0.437 1.014 -3.269
H -1.209 0.769 -1.467
H 0.004 1.889 -0.887
H 0.055 -0.969 -0.232
H -0.376 1.346 1.486
H -2.502 -1.044 0.864
H 0.122 -0.772 4.074

18
C=CCN[C@@H](S)C(=O)O conformer 2, 1.61 kcal/mol
C -1.739 -1.903 0.917
C -0.751 -1.236 1.512
C 0.605 -1.046 0.910
N 0.956 0.375 0.855
C 0.219 1.096 -0.144
S 0.445 2.871 0.223
C 0.695 0.819 -1.561
O 1.733 0.283 -1.842
O -0.187 1.253 -2.481
H -2.699 -2.033 1.394
H -1.603 -2.347 -0.061
H -0.904 -0.787 2.487
H 1.353 -1.525 1.543
H 0.648 -1.532 -0.072
H 1.945 0.473 0.658
H -0.838 0.847 -0.068
H -0.077 3.324 -0.924
H 0.200 1.068 -3.346

18
C=CCN[C@@H](S)C(=O)O conformer 3, 1.90 kcal/mol
C 0.715 -0.275 2.710
C 1.412 0.215 1.686
C 0.881 0.480 0.312
N -0.558 0.253 0.225
C -1.118 0.303 -1.109
S -0.691 1.778 -2.103
C -0.764 -0.997 -1.853
O -0.667 -1.094 -3.043
O -0.626 -2.038 -1.029
H 1.182 -0.426 3.672
H -0.327 -0.543 2.614
H 2.457 0.464 1.824
H 1.372 -0.189 -0.401
H 1.154 1.493 0.003
H -1.050 0.882 0.845
H -2.203 0.284 -0.995
H -0.493 1.082 -3.230
H -0.676 -1.671 -0.127

18
C=CCN[C@@H](S)C(=O)O conformer 4, 2.07 kcal/mol
C 2.102 1.257 2.169
C 1.648 0.146 1.593
C 0.233 -0.031 1.147
N 0.194 -0.330 -0.280
C -1.121 -0.578 -0.789
S -2.308 0.855 -0.768
C -1.037 -1.025 -2.229
O -1.494 -2.042 -2.669
O -0.374 -0.119 -2.976
H 3.132 1.350 2.481
H 1.449 2.102 2.345
H 2.314 -0.689 1.412
H -0.218 -0.882 1.666
H -0.352 0.862 1.400
H 0.638 0.412 -0.808
H -1.587 -1.382 -0.229
H -2.860 0.558 0.413
H -0.359 -0.462 -3.879

**CC[C@@]1(F)S[C@]1(Cl)OC(F)F**

- 1: C1-C2-C3-F4 -64°; S5-C6-O8-C9 60°; C6-O8-C9-F10 81° | 0.00
- 2: C1-C2-C3-F4 60°; S5-C6-O8-C9 60°; C6-O8-C9-F10 80° | 0.02
- 3: C1-C2-C3-F4 -64°; S5-C6-O8-C9 72°; C6-O8-C9-F10 157° | 0.39
- 4: C1-C2-C3-F4 59°; S5-C6-O8-C9 71°; C6-O8-C9-F10 -91° | 0.47
- 5: C1-C2-C3-F4 60°; S5-C6-O8-C9 -166°; C6-O8-C9-F10 55° | 1.27

17
CC[C@@]1(F)S[C@]1(Cl)OC(F)F conformer 1, 0.00 kcal/mol
C 2.233 -0.484 1.752
C 1.734 -0.171 0.350
C 0.244 -0.300 0.254
F -0.160 -1.572 0.480
S -0.810 0.990 0.994
C -0.595 0.441 -0.720
Cl 0.181 1.551 -1.843
O -1.589 -0.302 -1.310
C -2.830 0.288 -1.396
F -2.882 1.134 -2.439
F -3.695 -0.696 -1.628
H 3.318 -0.419 1.790
H 1.940 -1.485 2.059
H 1.826 0.229 2.469
H 2.015 0.836 0.053
H 2.160 -0.864 -0.379
H -3.091 0.824 -0.486

17
CC[C@@]1(F)S[C@]1(Cl)OC(F)F conformer 2, 0.02 kcal/mol
C -0.923 1.394 1.925
C -1.442 0.122 1.264
C -0.346 -0.601 0.538
F 0.652 -0.967 1.378
S -0.761 -1.829 -0.741
C 0.108 -0.241 -0.828
Cl -0.699 1.078 -1.670
O 1.470 -0.235 -1.008
C 1.940 -0.831 -2.157
F 1.805 -0.008 -3.210
F 3.240 -1.037 -1.964
H -1.730 1.894 2.456
H -0.529 2.084 1.180
H -0.133 1.169 2.638
H -1.844 -0.567 2.008
H -2.236 0.344 0.556
H 1.429 -1.770 -2.367

17
CC[C@@]1(F)S[C@]1(Cl)OC(F)F conformer 3, 0.39 kcal/mol
C 2.200 1.064 -1.563
C 1.450 0.984 -0.242
C 0.143 0.265 -0.398
F -0.696 0.939 -1.223
S 0.130 -1.543 -0.590
C -0.540 -0.465 0.697
Cl 0.220 -0.523 2.293
O -1.894 -0.256 0.785
C -2.631 -1.322 1.257
F -3.757 -0.810 1.753
F -2.963 -2.139 0.245
H 3.134 1.606 -1.434
H 1.609 1.577 -2.319
H 2.435 0.065 -1.928
H 2.043 0.468 0.509
H 1.223 1.983 0.137
H -2.105 -1.892 2.020

17
CC[C@@]1(F)S[C@]1(Cl)OC(F)F conformer 4, 0.47 kcal/mol
C -1.608 -1.808 0.773
C -0.453 -1.859 -0.220
C 0.532 -0.755 0.029
F 1.042 -0.816 1.283
S 1.718 -0.279 -1.262
C 0.359 0.625 -0.488
Cl -1.049 0.992 -1.495
O 0.619 1.630 0.410
C 1.157 2.781 -0.127
F 2.496 2.713 -0.108
F 0.789 3.781 0.672
H -2.302 -2.623 0.581
H -2.154 -0.870 0.686
H -1.247 -1.900 1.795
H 0.090 -2.801 -0.136
H -0.810 -1.777 -1.244
H 0.821 2.966 -1.146

**O=[N+]([O-])[C@@]12CCCCN[C@@H]1C2**

conformer: shape; relative energy (kcal/mol)
- 1: O1-N2-C4-C5 2°; 0.00
- 2: O1-N2-C4-C5 179°; 2.08
- 3: O1-N2-C4-C5 174°; 3.81
- 4: O1-N2-C4-C5 176°; 5.03
- 5: O1-N2-C4-C5 87°; 5.61